Calculated geometry of CC(C)[C@@H]1CCCC[C@H]1N, C9H19N (gas phase, Å, at the energy minimum):

Rotational constants (GHz): 1.827, 1.022, 0.777

29
CC(C)[C@@H]1CCCC[C@H]1N C9H19N
H -2.596 1.551 -0.644
H 0.991 -3.573 -0.285
H -1.508 1.896 -1.990
N 2.310 0.794 0.081
H -1.376 -0.867 0.870
C -0.035 0.234 -0.417
H -1.888 3.150 -0.809
H 0.436 -2.717 1.143
C -0.806 1.876 1.398
C 0.638 -2.605 0.073
C -0.496 1.663 -0.081
H 3.174 0.454 0.484
H -1.098 2.911 1.575
H 2.113 1.678 0.532
H 0.052 1.660 2.036
H -1.429 -2.947 -0.460
C -0.647 -2.207 -0.640
H 2.621 -1.817 0.412
H -1.632 1.243 1.724
H -2.024 -0.556 -0.730
C -1.690 2.085 -0.932
C 1.712 -1.545 -0.131
C -1.115 -0.826 -0.192
C 1.240 -0.172 0.329
H -0.468 -2.190 -1.719
H 0.993 -0.252 1.399
H 1.977 -1.478 -1.189
H 0.222 0.232 -1.483
H 0.329 2.326 -0.353